Computed conformers (isolated molecules, atoms numbered as in the SMILES, hydrogens last, machine-learned potential, ±0.1 kcal/mol):

Nc1ccc(/C=C\[C@@H](C=O)[C@H]2CO2)cc1

conformer	shape	energy above the lowest (kcal/mol)
1	H16-N1-C2-C3 26°; C4-C5-C6-C7 42°; C6-C7-C8-C9 126°; C7-C8-C9-O10 120°; C7-C8-C11-C12 -12°	0.00
2	H16-N1-C2-C3 -156°; C4-C5-C6-C7 -35°; C6-C7-C8-C9 103°; C7-C8-C9-O10 -114°; C7-C8-C11-C12 -143°	0.04
3	H16-N1-C2-C3 -26°; C4-C5-C6-C7 137°; C6-C7-C8-C9 111°; C7-C8-C9-O10 103°; C7-C8-C11-C12 89°	0.73
4	H16-N1-C2-C3 157°; C4-C5-C6-C7 129°; C6-C7-C8-C9 140°; C7-C8-C9-O10 -5°; C7-C8-C11-C12 96°	0.98
5	H16-N1-C2-C3 26°; C4-C5-C6-C7 -135°; C6-C7-C8-C9 105°; C7-C8-C9-O10 108°; C7-C8-C11-C12 87°	1.45

CCc1c(S(C)(=O)=O)cc2ccccc2c1O

conformer	shape	energy above the lowest (kcal/mol)
1	C1-C2-C3-C4 97°; C3-C4-S5-C6 76°; C15-C16-O17-H31 -176°	0.00
2	C1-C2-C3-C4 106°; C3-C4-S5-C6 -71°; C15-C16-O17-H31 175°	1.13
3	C1-C2-C3-C4 97°; C3-C4-S5-C6 74°; C15-C16-O17-H31 3°	1.35
4	C1-C2-C3-C4 -106°; C3-C4-S5-C6 69°; C15-C16-O17-H31 -8°	2.08
5	C1-C2-C3-C4 98°; C3-C4-S5-C6 -176°; C15-C16-O17-H31 3°	3.96